Reaction enthalpies from bond strengths, calculated (gas phase, 298.15 K, bond dissociation enthalpies in kJ/mol, machine-learned potential, ±2 kJ/mol):

CC(=O)OCNC(=O)NCC1CC1 + F -> CC(=O)OCNC(=O)NCF + C1CC1: ΔH 42 kJ/mol
  broken: C-C in CC(=O)OCNC(=O)NCC1CC1 390, F-H in F 570
  formed: C-F in CC(=O)OCNC(=O)NCF 463, C-H in C1CC1 455

CS(=O)(=O)CNC(=O)C(C#N)CCO + C -> CC(CCO)C(=O)NCS(C)(=O)=O + C#N: ΔH 23 kJ/mol
  broken: C-C in CS(=O)(=O)CNC(=O)C(C#N)CCO 467, C-H in C 438
  formed: C-C in CC(CCO)C(=O)NCS(C)(=O)=O 354, C-H in C#N 528